## Geometry, computed (isolated molecules, Å, at the energy minimum)

16
C4H8N2OS
C 1.6668 -0.1483 0.7239
C -0.3465 0.7483 0.0862
H 1.7899 0.4006 1.6579
H 0.8430 -1.9343 0.2059
H -2.2466 1.1178 -0.8809
O -1.2896 -0.5581 -1.6330
S -1.7080 -1.5077 -0.3218
H 2.6371 -0.5141 0.3988
C -0.5926 -0.6381 0.7961
H -0.5631 1.5690 0.7692
H 1.1622 0.3081 -1.1714
H -0.8285 1.4020 -1.9354
N 1.0720 0.7510 -0.2617
C -1.2398 0.7843 -1.1397
N 0.7295 -1.2521 0.9465
H -1.0859 -0.5285 1.7595
SMILES: C1N[C@H]2COS[C@H]2N1

14
C4H7NOS
H 0.5810 -1.7396 -1.6367
N 1.2566 -0.5246 -0.0594
H 1.5930 -0.3526 -2.1446
H -0.9174 -0.2662 2.5851
S -2.1799 0.7289 0.6441
H -0.2609 1.6582 -0.4143
C -0.0752 -0.2903 0.5016
C -0.7003 0.3682 1.7335
O -0.4154 0.0783 -1.7149
H -0.2300 1.2999 2.0388
H -0.6068 -1.2366 0.3866
C -0.6824 0.6500 -0.4746
H 1.8078 0.3243 0.0091
C 0.8300 -0.6980 -1.4543
SMILES: C1N[C@H]2CS[C@@H]2O1

17
C4H9N3O
H -0.4023 0.4947 2.6648
H -1.0527 -0.7966 -1.4877
C -0.0006 -0.5619 -1.6730
C 0.7276 -0.5671 0.4996
C 0.4507 0.9042 0.0573
N 0.2294 0.8473 -1.3827
H 1.2695 1.5797 0.2935
C -0.9631 0.2513 1.7580
H 0.2409 -0.7927 -2.7068
O -0.4516 -0.9573 1.2028
H 1.0770 1.1357 -1.8519
N -0.7703 1.2860 0.7712
H 0.6923 -2.2468 -0.6478
H 1.5945 -0.6922 1.1492
H -2.0119 0.1097 2.0017
H -1.5226 1.2656 0.0943
N 0.8931 -1.2598 -0.7427
SMILES: C1N[C@H]2NCO[C@H]2N1

22
C6H12N2OS
H 1.1904 1.3473 1.3865
H 0.4801 2.0540 -0.9169
H -1.2613 -1.5316 -1.2857
H -0.7835 -0.7037 -3.4430
H -0.3775 1.7786 2.0914
C 0.9632 -1.1811 1.9471
C 0.1765 0.9796 1.6014
H 1.2721 -0.3212 -0.5230
C -0.5342 1.7125 -0.6942
S -1.3573 1.2501 -2.2364
H 1.9855 -0.8530 1.7284
O 0.2431 -0.0965 2.5165
H -1.0882 2.5601 -0.2910
N 0.3972 -1.6990 0.7322
C -0.3580 -0.2469 -2.5532
H -0.5106 -2.1044 0.9319
H -1.5220 0.2460 0.5240
H 0.9829 -1.9595 2.7033
C -0.4980 0.5604 0.2994
C 0.2567 -0.6504 -0.2653
H 0.6631 0.0625 -2.7770
N -0.3202 -1.2039 -1.4762
SMILES: C1N[C@H]2NCSC[C@@H]2CO1

28
C8H12N4O3S
C 1.3865 2.7286 -0.1648
C -0.8265 -2.0539 0.4778
H -0.4899 2.4569 0.6368
H 1.4865 -2.7748 -0.6030
C 0.2752 0.7122 -0.0635
H -0.5107 -1.5589 1.3931
O -3.9949 1.4279 0.6588
H 1.6282 3.0768 -1.1714
C 2.2079 -0.7892 -0.0740
H -0.5492 -3.1057 0.5552
H 0.1430 0.3631 0.9656
N 0.0421 2.1309 -0.1565
C 1.3077 -1.7368 -0.8858
C -0.2053 -1.4543 -0.7845
O 2.3112 1.6999 0.1945
N -4.0243 0.1740 0.1263
H 1.4749 3.5458 0.5447
H -0.6917 -1.9292 -1.6362
N -2.3321 0.4112 1.5446
H 2.0932 -0.9426 1.0008
H 1.8013 0.7139 -1.5390
O -0.5363 -0.0698 -0.9202
S -2.6368 -2.1048 0.4244
H 1.5834 -1.6434 -1.9373
C -3.0105 -0.4290 0.6745
H 3.2533 -0.9545 -0.3300
N -2.9178 1.5212 1.5184
C 1.7315 0.5847 -0.4491
SMILES: C1N[C@H]2O[C@H](CSc3nnon3)CC[C@@H]2O1